Conformers, calculated (gas phase, atoms numbered as in the SMILES, hydrogens last, from a machine-learned potential, ±0.1 kcal/mol)

CO[C@@H]1C[C@@](C(=O)Nc2[nH]nnc2P(C)C)(C(C)C)SCCCO1

{"conformer": "1", "shape": "C1-O2-C3-C4 -175°; C4-C5-C6-O7 10°; C5-C6-N8-C9 -177°; C6-N8-C9-N10 2°; N12-C13-P14-C15 51°; hydrogen bond N10-H···O7 2.11 Å", "energy_above_the_lowest_kcal_per_mol": 0.00}
{"conformer": "2", "shape": "C1-O2-C3-C4 -164°; C4-C5-C6-O7 62°; C5-C6-N8-C9 172°; C6-N8-C9-N10 11°; N12-C13-P14-C15 -46°; hydrogen bond N10-H···O7 2.09 Å", "energy_above_the_lowest_kcal_per_mol": 0.41}
{"conformer": "3", "shape": "C1-O2-C3-C4 -170°; C4-C5-C6-O7 -123°; C5-C6-N8-C9 178°; C6-N8-C9-N10 3°; N12-C13-P14-C15 -50°; hydrogen bond N10-H···O7 2.11 Å", "energy_above_the_lowest_kcal_per_mol": 2.89}
{"conformer": "4", "shape": "C1-O2-C3-C4 -174°; C4-C5-C6-O7 -174°; C5-C6-N8-C9 177°; C6-N8-C9-N10 2°; N12-C13-P14-C15 50°; hydrogen bond N10-H···O7 2.10 Å", "energy_above_the_lowest_kcal_per_mol": 4.84}

CO[C@@H]1C[C@](C(=O)Nc2[nH]nnc2P(C)C)(C(C)C)SCCCO1

{"conformer": "1", "shape": "C1-O2-C3-C4 -171°; C4-C5-C6-O7 -15°; C5-C6-N8-C9 178°; C6-N8-C9-N10 -2°; N12-C13-P14-C15 52°; hydrogen bond N10-H···O7 2.11 Å", "energy_above_the_lowest_kcal_per_mol": 0.00}
{"conformer": "2", "shape": "C1-O2-C3-C4 -170°; C4-C5-C6-O7 -39°; C5-C6-N8-C9 175°; C6-N8-C9-N10 2°; N12-C13-P14-C15 49°; hydrogen bond N10-H···O7 2.10 Å", "energy_above_the_lowest_kcal_per_mol": 0.09}
{"conformer": "3", "shape": "C1-O2-C3-C4 -176°; C4-C5-C6-O7 -19°; C5-C6-N8-C9 176°; C6-N8-C9-N10 -4°; N12-C13-P14-C15 -54°; hydrogen bond N10-H···O7 2.11 Å", "energy_above_the_lowest_kcal_per_mol": 0.98}
{"conformer": "4", "shape": "C1-O2-C3-C4 -172°; C4-C5-C6-O7 135°; C5-C6-N8-C9 -179°; C6-N8-C9-N10 3°; N12-C13-P14-C15 47°; hydrogen bond N10-H···O7 2.12 Å", "energy_above_the_lowest_kcal_per_mol": 1.89}
{"conformer": "5", "shape": "C1-O2-C3-C4 -172°; C4-C5-C6-O7 -43°; C5-C6-N8-C9 177°; C6-N8-C9-N10 -2°; N12-C13-P14-C15 51°; hydrogen bond N10-H···O7 2.09 Å", "energy_above_the_lowest_kcal_per_mol": 3.05}

COC(=O)c1cc(N)cc(CNC(=O)O)c1

{"conformer": "1", "shape": "C1-O2-C3-O4 0°; O2-C3-C5-C6 -179°; C6-C7-N8-H21 -158°; C9-C10-C11-N12 74°; C10-C11-N12-C13 -88°", "energy_above_the_lowest_kcal_per_mol": 0.00}
{"conformer": "2", "shape": "C1-O2-C3-O4 0°; O2-C3-C5-C6 -179°; C6-C7-N8-H21 -157°; C9-C10-C11-N12 -77°; C10-C11-N12-C13 86°", "energy_above_the_lowest_kcal_per_mol": 0.02}
{"conformer": "3", "shape": "C1-O2-C3-O4 0°; O2-C3-C5-C6 -3°; C6-C7-N8-H21 160°; C9-C10-C11-N12 -69°; C10-C11-N12-C13 90°", "energy_above_the_lowest_kcal_per_mol": 0.05}
{"conformer": "4", "shape": "C1-O2-C3-O4 0°; O2-C3-C5-C6 1°; C6-C7-N8-H21 157°; C9-C10-C11-N12 83°; C10-C11-N12-C13 -83°", "energy_above_the_lowest_kcal_per_mol": 0.06}
{"conformer": "5", "shape": "C1-O2-C3-O4 0°; O2-C3-C5-C6 179°; C6-C7-N8-H21 -154°; C9-C10-C11-N12 112°; C10-C11-N12-C13 95°", "energy_above_the_lowest_kcal_per_mol": 0.76}